**Deprotonation enthalpy by substituent (calculated, gas phase, 298.15 K, ±3 kJ/mol)**

substituent	molecule	product	deprotonation enthalpy (kJ/mol)
nitro	C#Cc1cccc(C(=O)NC[N+](=O)[O-])c1	C#Cc1cccc(C(=O)N[CH-][N+](=O)[O-])c1	1424
formyl	C#Cc1cccc(C(=O)NCC=O)c1	C#Cc1cccc(C(=O)N[CH-]C=O)c1	1444
acetyl	C#Cc1cccc(C(=O)NCC(C)=O)c1	C#Cc1cccc(C(=O)N[CH-]C(C)=O)c1	1457
carboxy	C#Cc1cccc(C(=O)NCC(=O)O)c1	C#Cc1cccc(C(=O)N[CH-]C(=O)O)c1	1471
methoxycarbonyl	C#Cc1cccc(C(=O)NCC(=O)OC)c1	C#Cc1cccc(C(=O)N[CH-]C(=O)OC)c1	1484
cyano	C#Cc1cccc(C(=O)NCC#N)c1	C#Cc1cccc(C(=O)N[CH-]C#N)c1	1491
methylsulfonyl	C#Cc1cccc(C(=O)NCS(C)(=O)=O)c1	C#Cc1cccc(C(=O)N[CH-]S(C)(=O)=O)c1	1493
carbamoyl	C#Cc1cccc(C(=O)NCC(N)=O)c1	C#Cc1cccc(C(=O)N[CH-]C(N)=O)c1	1494